## Reaction energies, computed (gas phase, 298.15 K, ±1.7 to 5 kJ/mol)

reaction	type	heat of reaction (kJ/mol)	Gibbs energy of reaction (kJ/mol)
O=CCC(O)c1ccco1 + methane, C → formaldehyde, C=O + CCC(O)c1ccco1	exchange of groups with methane	49.1	41.9
O=CCC(O)c1ccco1 + hydrogen peroxide, OO → O=C(O)CC(O)c1ccco1 + water, O	oxidation of the C(=O)-H group with hydrogen peroxide	-372.0	-366.5
O=CCC(O)c1ccco1 + nitric acid, O[N+](=O)[O-] → O=CCC(O)c1ccc([N+](=O)[O-])o1 + water, O	nitration of the aromatic ring with nitric acid	-109.8	-103.9
O=CCC(O)c1ccco1 + water, O → OC(O)CC(O)c1ccco1	hydration of the carbonyl group	-32.9	15.5
O=CCC(O)c1ccco1 + hydroxylamine, NO → ON=CCC(O)c1ccco1 + water, O	oxime formation	-53.2	-47.2
O=CCC(O)c1ccco1 + methylamine, CN → CN=CCC(O)c1ccco1 + water, O	imine formation with methylamine	-27.1	-20.9
O=CCC(O)c1ccco1 + chlorine, ClCl → O=CCC(O)c1occc1Cl + hydrogen chloride, Cl	chlorination of the aromatic ring	-103.3	-100.8
O=CCC(O)c1ccco1 + chlorine, ClCl → O=CCC(O)(Cl)c1ccco1 + hydrogen chloride, Cl	chlorination of a saturated carbon	-127.4	-126.0
CC(=O)Nc1ccnc(NC(C)=O)c1 + water, O → CC(=O)Nc1ccnc(N)c1 + acetic acid, CC(=O)O	hydrolysis of the C(=O)-N bond	8.8	2.7
CC(=O)Nc1ccnc(NC(C)=O)c1 + nitric acid, O[N+](=O)[O-] → CC(=O)Nc1cc(NC(C)=O)nc([N+](=O)[O-])c1 + water, O	nitration of the aromatic ring with nitric acid	-118.0	-112.3
CC(=O)Nc1ccnc(NC(C)=O)c1 + methane, C → ethane, CC + CC(=O)Nc1ccnc(NC=O)c1	exchange of groups with methane	37.4	36.7
CC(=O)Nc1ccnc(NC(C)=O)c1 + chlorine, ClCl → CC(=O)Nc1cc(Cl)nc(NC(C)=O)c1 + hydrogen chloride, Cl	chlorination of the aromatic ring	-127.4	-125.3
CC(=O)Nc1ccnc(NC(C)=O)c1 + chlorine, ClCl → CC(=O)Nc1cc(NC(C)=O)c(Cl)cn1 + hydrogen chloride, Cl	chlorination of the aromatic ring	-113.3	-111.2
CC(=O)Nc1ccnc(NC(C)=O)c1 + nitric acid, O[N+](=O)[O-] → CC(=O)Nc1ccnc(NC(C)=O)c1[N+](=O)[O-] + water, O	nitration of the aromatic ring with nitric acid	-93.9	-83.5
CC(=O)Nc1ccnc(NC(C)=O)c1 + water, O → CC(=O)Nc1cc(N)ccn1 + acetic acid, CC(=O)O	hydrolysis of the C(=O)-N bond	1.3	-4.5
CC(=O)Nc1ccnc(NC(C)=O)c1 + methane, C → ethane, CC + CC(=O)Nc1cc(NC=O)ccn1	exchange of groups with methane	37.5	37.0
C=CC=NC(C)=O + methane, C → C=CC=NC=O + ethane, CC	exchange of groups with methane	43.6	41.9
C=CC=NC(C)=O + hydrogen bromide, Br → CC(=O)N=CC(C)Br	addition of hydrogen bromide to the C=C bond	-62.5	-18.3
C=CC=NC(C)=O + bromine, BrBr → CC(=O)N=CC(Br)CBr	addition of bromine to the C=C bond	-99.4	-53.0
C=CC=NC(C)=O + water, O → CC(=O)N=CC(C)O	addition of water to the C=C bond	-43.2	3.9
C=CC=NC(C)=O + water, O → CC(=O)N=CCCO	addition of water to the C=C bond	-33.4	14.8
C=CC=NC(C)=O + hydrogen, [H][H] → CCC=NC(C)=O	hydrogenation of the C=C bond	-117.3	-82.2
C=CC=NC(C)=O + hydrogen, [H][H] → C=CCNC(C)=O	hydrogenation of the C=N bond	-120.6	-86.5
C=CC=NC(C)=O + methane, C → propene, C=CC + C=NC(C)=O	exchange of groups with methane	48.0	39.6
C#CCCCC1CC1 + hydrogen, [H][H] → C#CCCCC(C)C	opening of the three-membered ring with hydrogen	-154.8	-122.9
C#CCCCC1CC1 + methane, C → acetylene, C#C + CCCCC1CC1	exchange of groups with methane	32.2	29.8
C#CCCCC1CC1 + hydrogen, [H][H] → C#CCCCCCC	opening of the three-membered ring with hydrogen	-148.3	-117.3
C#CCCCC1CC1 + hydrogen, [H][H] → C=CCCCC1CC1	hydrogenation of the C#C bond to C=C	-164.7	-129.8
C#CCCCC1CC1 + chlorine, ClCl → C#CCCCC1CC1Cl + hydrogen chloride, Cl	chlorination of a saturated carbon	-122.5	-119.8
C#CCCCC1CC1 + chlorine, ClCl → C#CCCC(Cl)C1CC1 + hydrogen chloride, Cl	chlorination of a saturated carbon	-135.4	-133.6
C#CCCCC1CC1 + methane, C → ethylacetylene, C#CCC + ethylcyclopropane, CCC1CC1	exchange of groups with methane	13.8	3.8
CSc1ccc2cc(N(C)C)oc2c1 + hydrogen peroxide, OO → CN(C)c1cc2ccc(S(C)=O)cc2o1 + water, O	oxidation of the sulfur atom with hydrogen peroxide	-218.7	-211.3
CSc1ccc2cc(N(C)C)oc2c1 + nitric acid, O[N+](=O)[O-] → CSc1ccc2c([N+](=O)[O-])c(N(C)C)oc2c1 + water, O	nitration of the aromatic ring with nitric acid	-118.2	-110.8
CSc1ccc2cc(N(C)C)oc2c1 + chlorine, ClCl → CSc1cc2oc(N(C)C)cc2cc1Cl + hydrogen chloride, Cl	chlorination of the aromatic ring	-118.8	-115.6
CSc1ccc2cc(N(C)C)oc2c1 + nitric acid, O[N+](=O)[O-] → CSc1ccc2cc(N(C)C)oc2c1[N+](=O)[O-] + water, O	nitration of the aromatic ring with nitric acid	-100.9	-94.9
CSc1ccc2cc(N(C)C)oc2c1 + chlorine, ClCl → CSc1ccc2cc(N(C)CCl)oc2c1 + hydrogen chloride, Cl	chlorination of a saturated carbon	-134.3	-130.2
CSc1ccc2cc(N(C)C)oc2c1 + chlorine, ClCl → CSc1ccc2cc(N(C)C)oc2c1Cl + hydrogen chloride, Cl	chlorination of the aromatic ring	-115.3	-112.3
CSc1ccc2cc(N(C)C)oc2c1 + chlorine, ClCl → CN(C)c1cc2ccc(SCCl)cc2o1 + hydrogen chloride, Cl	chlorination of a saturated carbon	-116.7	-112.4
COCC(C)OO + methane, C → CCOC + CCOO	exchange of groups with methane	27.0	14.4
COCC(C)OO + methane, C → ethane, CC + COCCOO	exchange of groups with methane	28.3	24.7
COCC(C)OO + chlorine, ClCl → COCC(C)(Cl)OO + hydrogen chloride, Cl	chlorination of a saturated carbon	-140.2	-137.2
COCC(C)OO + dimethyl sulfide, CSC → COCC(C)O + dimethyl sulfoxide, CS(C)=O	oxidation of dimethyl sulfide by the hydroperoxide	-193.7	-193.6
COCC(C)OO + chlorine, ClCl → CC(COCCl)OO + hydrogen chloride, Cl	chlorination of a saturated carbon	-130.3	-128.1
COCC(C)OO → COCC(C)=O + water, O	loss of water from the hydroperoxide	-249.7	-300.0
COCC(C)OO + hydrogen, [H][H] → COCC(C)O + water, O	reduction of the hydroperoxide with hydrogen	-321.3	-332.0
COCCC(=O)Cc1ccc(C)cc1 + chlorine, ClCl → COCCC(=O)Cc1ccc(CCl)cc1 + hydrogen chloride, Cl	chlorination of a saturated carbon	-113.7	-108.9
COCCC(=O)Cc1ccc(C)cc1 + methylamine, CN → CN=C(CCOC)Cc1ccc(C)cc1 + water, O	imine formation with methylamine	-1.5	5.1
COCCC(=O)Cc1ccc(C)cc1 + nitric acid, O[N+](=O)[O-] → COCCC(=O)Cc1ccc(C)c([N+](=O)[O-])c1 + water, O	nitration of the aromatic ring with nitric acid	-119.7	-109.2
COCCC(=O)Cc1ccc(C)cc1 + methane, C → CCC(=O)Cc1ccc(C)cc1 + dimethyl ether, COC	exchange of groups with methane	22.2	13.6
COCCC(=O)Cc1ccc(C)cc1 + water, O → COCCC(O)(O)Cc1ccc(C)cc1	hydration of the carbonyl group	-32.4	20.2
COCCC(=O)Cc1ccc(C)cc1 + nitric acid, O[N+](=O)[O-] → COCCC(=O)Cc1ccc(C)cc1[N+](=O)[O-] + water, O	nitration of the aromatic ring with nitric acid	-122.3	-113.1
COCCC(=O)Cc1ccc(C)cc1 + methanol, CO → COCCC(O)(Cc1ccc(C)cc1)OC	addition of methanol to the carbonyl group	-47.3	11.8
COCCC(=O)Cc1ccc(C)cc1 + chlorine, ClCl → COCCC(=O)Cc1ccc(C)cc1Cl + hydrogen chloride, Cl	chlorination of the aromatic ring	-124.6	-119.8
CS(=O)(=O)C1CCC(CN)CC1N + chlorine, ClCl → CS(=O)(=O)C1C(N)CC(CN)CC1Cl + hydrogen chloride, Cl	chlorination of a saturated carbon	-120.6	-116.6
CS(=O)(=O)C1CCC(CN)CC1N + methane, C → CC1CCC(S(C)(=O)=O)C(N)C1 + methylamine, CN	exchange of groups with methane	19.0	12.0
CS(=O)(=O)C1CCC(CN)CC1N + chlorine, ClCl → CS(=O)(=O)C1CCC(Cl)(CN)CC1N + hydrogen chloride, Cl	chlorination of a saturated carbon	-141.5	-136.6
CC(=O)Oc1ccc2nc[nH]c2c1 + chlorine, ClCl → CC(=O)Oc1ccc2nc(Cl)[nH]c2c1 + hydrogen chloride, Cl	chlorination of the aromatic ring	-117.2	-115.1
CC(=O)Oc1ccc2nc[nH]c2c1 + nitric acid, O[N+](=O)[O-] → CC(=O)Oc1cc2[nH]cnc2cc1[N+](=O)[O-] + water, O	nitration of the aromatic ring with nitric acid	-111.5	-102.7
CC(=O)Oc1ccc2nc[nH]c2c1 + nitric acid, O[N+](=O)[O-] → CC(=O)Oc1ccc2nc[nH]c2c1[N+](=O)[O-] + water, O	nitration of the aromatic ring with nitric acid	-123.9	-113.9
CC(=O)Oc1ccc2nc[nH]c2c1 + chlorine, ClCl → O=C(CCl)Oc1ccc2nc[nH]c2c1 + hydrogen chloride, Cl	chlorination of a saturated carbon	-95.5	-91.6
CC(=O)Oc1ccc2nc[nH]c2c1 + chlorine, ClCl → CC(=O)Oc1ccc2nc[nH]c2c1Cl + hydrogen chloride, Cl	chlorination of the aromatic ring	-120.6	-118.2
CC(=O)Oc1ccc2nc[nH]c2c1 + methane, C → ethane, CC + O=COc1ccc2nc[nH]c2c1	exchange of groups with methane	42.4	41.6
CC(=O)Oc1ccc2nc[nH]c2c1 + water, O → acetic acid, CC(=O)O + Oc1ccc2nc[nH]c2c1	hydrolysis of the C(=O)-O bond	-7.3	-12.5
CN(C)c1c[nH]c(OC(F)(F)F)c1CNc1nnc[nH]1 + chlorine, ClCl → CN(CCl)c1c[nH]c(OC(F)(F)F)c1CNc1nnc[nH]1 + hydrogen chloride, Cl	chlorination of a saturated carbon	-135.2	-131.5
CN(C)c1c[nH]c(OC(F)(F)F)c1CNc1nnc[nH]1 + nitric acid, O[N+](=O)[O-] → CN(C)c1c([N+](=O)[O-])[nH]c(OC(F)(F)F)c1CNc1nnc[nH]1 + water, O	nitration of the aromatic ring with nitric acid	-111.8	-105.9
CN(C)c1c[nH]c(OC(F)(F)F)c1CNc1nnc[nH]1 + methane, C → CNc1nnc[nH]1 + Cc1c(N(C)C)c[nH]c1OC(F)(F)F	exchange of groups with methane	31.3	14.7
CN(C)c1c[nH]c(OC(F)(F)F)c1CNc1nnc[nH]1 + chlorine, ClCl → CN(C)c1c(Cl)[nH]c(OC(F)(F)F)c1CNc1nnc[nH]1 + hydrogen chloride, Cl	chlorination of the aromatic ring	-104.9	-103.4
CN(C)c1c[nH]c(OC(F)(F)F)c1CNc1nnc[nH]1 + chlorine, ClCl → CN(C)c1c[nH]c(OC(F)(F)F)c1CNc1nnc(Cl)[nH]1 + hydrogen chloride, Cl	chlorination of the aromatic ring	-117.5	-114.3
CN(C)c1c[nH]c(OC(F)(F)F)c1CNc1nnc[nH]1 + chlorine, ClCl → CN(C)c1c[nH]c(OC(F)(F)F)c1C(Cl)Nc1nnc[nH]1 + hydrogen chloride, Cl	chlorination of a saturated carbon	-132.5	-131.3
CN(C)c1c[nH]c(OC(F)(F)F)c1CNc1nnc[nH]1 + nitric acid, O[N+](=O)[O-] → CN(C)c1c[nH]c(OC(F)(F)F)c1CNc1nnc([N+](=O)[O-])[nH]1 + water, O	nitration of the aromatic ring with nitric acid	-106.6	-97.7
C=CC1CC1C1CC1 + water, O → OCCC1CC1C1CC1	addition of water to the C=C bond	-37.6	10.7
C=CC1CC1C1CC1 + 1,3-butadiene, C=CC=C → C1=CCC(C2CC2C2CC2)CC1	Diels-Alder reaction with 1,3-butadiene	-168.1	-106.2
C=CC1CC1C1CC1 + hydrogen chloride, Cl → ClCCC1CC1C1CC1	addition of hydrogen chloride to the C=C bond	-62.4	-17.4
C=CC1CC1C1CC1 + hydrogen, [H][H] → C=CC1CC1CCC	opening of the three-membered ring with hydrogen	-151.8	-120.4
C=CC1CC1C1CC1 + hydrogen chloride, Cl → CC(Cl)C1CC1C1CC1	addition of hydrogen chloride to the C=C bond	-76.2	-30.9
C=CC1CC1C1CC1 + chlorine, ClCl → C=CC1CC1C1(Cl)CC1 + hydrogen chloride, Cl	chlorination of a saturated carbon	-127.8	-125.0
C=CC1CC1C1CC1 + bromine, BrBr → BrCC(Br)C1CC1C1CC1	addition of bromine to the C=C bond	-127.3	-79.7
C=CC1CC1C1CC1 + hydrogen, [H][H] → CCC1CC1C1CC1	hydrogenation of the C=C bond	-126.3	-89.9
N=CC=CF + hydrogen, [H][H] → N=CCCF	hydrogenation of the C=C bond	-112.5	-77.4
N=CC=CF + 1,3-butadiene, C=CC=C → N=CC1CC=CCC1F	Diels-Alder reaction with 1,3-butadiene	-167.6	-107.3
N=CC=CF + water, O → N=CCC(O)F	addition of water to the C=C bond	-79.2	-31.2
N=CC=CF + hydrogen chloride, Cl → N=CC(Cl)CF	addition of hydrogen chloride to the C=C bond	-39.6	4.2
N=CC=CF + hydrogen chloride, Cl → N=CCC(F)Cl	addition of hydrogen chloride to the C=C bond	-54.3	-11.7
N=CC=CF + hydrogen, [H][H] → NCC=CF	hydrogenation of the C=N bond	-82.4	-48.4
N=CC=CF + methane, C → C=N + CC=CF	exchange of groups with methane	40.7	32.2
N=CC=CF + water, O → N=CC(O)CF	addition of water to the C=C bond	-39.5	7.8